## Proton affinities, computed (gas phase, 298.15 K, ±3 kJ/mol)

### COc1ccc(-c2cccc(P(C)(C)=O)c2)cc1

ion formed	atom	proton affinity (kJ/mol)
COc1ccc(-c2cccc(P(C)(C)=[OH+])c2)cc1	O	946
C[OH+]c1ccc(-c2cccc(P(C)(C)=O)c2)cc1	O	794

### COc1cccc(P(C)(C)=O)c1

ion formed	atom	proton affinity (kJ/mol)
COc1cccc(P(C)(C)=[OH+])c1	O	940
C[OH+]c1cccc(P(C)(C)=O)c1	O	785